# Reaction energies (computed, isolated molecules, 298.15 K, from a machine-learned potential, ±3 kJ/mol)

reaction: type | ΔH (kJ/mol) | Gibbs energy of reaction (kJ/mol) | log10 K
- CCc1cccc(C(O)CCCc2ccccc2)c1 = CCc1cccc(C=CCCc2ccccc2)c1 + O (water): reverse of the addition of water to the C=C bond | 31 | -17 | 3.0
- C=COC(Br)C1CC=CCC1 = C=COC(Br)C=C + C=CC=C (1,3-butadiene): reverse of the Diels-Alder reaction with 1,3-butadiene | 174 | 112 | -19.7
- CC(O)c1cnc(C(C)(C)C)nc1 = C=Cc1cnc(C(C)(C)C)nc1 + O (water): reverse of the addition of water to the C=C bond | 40 | -7 | 1.3
- CC(C)C1COC(=O)C1 + [H][H] (hydrogen) = CC(C)C1COC(O)C1: reverse of the loss of hydrogen from the alcohol | -15 | 21 | -3.6